Geometry, calculated (isolated molecules, Å, at the energy minimum):

NC[C@@]1(/C=N/[C@@H]2CC[C@@H]3O[C@@H]3[C@H]2S(N)(=O)=O)CCCNC[C@@H]1Cl, C14H25ClN4O3S:

48
C14H25ClN4O3S
H 2.331 -0.298 4.166
C -0.788 0.652 -1.966
N 0.144 1.732 2.081
H -3.944 0.723 -3.396
C -2.319 0.707 -1.897
Cl -0.055 -2.775 1.454
C 3.457 -1.252 2.010
H 3.857 -0.299 2.368
H -2.062 -1.822 0.319
C -2.182 1.674 -4.312
S -3.029 -0.890 -1.461
H 1.903 1.656 0.851
C 0.468 -0.274 -0.242
H 0.596 -1.158 -0.878
H 0.159 -0.199 3.985
H -3.560 -1.115 0.668
H 3.695 -2.313 3.852
O -4.448 -0.764 -1.589
H -0.419 1.928 1.262
H 0.856 1.784 -2.716
C -2.972 1.154 -3.195
H -0.261 0.883 -4.713
H -2.634 1.386 -1.101
H 2.366 -2.911 2.879
C -0.688 1.760 -4.219
H -0.507 -0.281 -2.470
H 0.349 2.614 2.531
N 1.946 -1.216 4.003
O -2.903 2.561 -3.446
H 3.018 -0.447 0.075
H -0.551 2.761 -2.312
N -0.225 0.716 -0.626
H -0.762 -0.626 1.991
H 2.279 -1.998 0.390
C 1.384 1.100 1.641
H -0.006 -1.947 3.988
C 1.159 -0.325 1.110
C 0.222 -1.081 2.070
N -2.706 -1.061 0.132
C -0.232 1.825 -2.770
H 4.315 -1.810 1.626
O -2.303 -1.892 -2.180
C 2.874 -2.002 3.204
C 0.567 -1.119 3.566
H 2.058 1.054 2.496
H -2.606 1.596 -5.307
H -0.342 2.638 -4.766
C 2.501 -1.030 0.843

Rotational constants (GHz): 0.427, 0.137, 0.120

c1cc(/N=N/[C@@H]2CCN[C@@H]3C[C@H]23)c2ccc3c(c2c1)SCS3, C17H17N3S2:

39
C17H17N3S2
C -0.543 -0.589 -3.490
C 0.716 -0.583 3.200
H 3.806 -0.116 1.858
C 0.058 -0.901 4.416
C -0.489 -1.990 6.707
N 0.326 0.265 -1.385
C -2.101 -0.687 3.338
H -3.178 -0.733 3.407
N -0.447 0.906 -5.471
C 1.957 0.087 0.773
C -0.139 1.878 -3.126
C -1.317 -0.953 4.480
C -0.080 -0.310 2.052
H 1.722 2.935 -3.719
H 1.788 1.124 -3.921
N -0.261 0.279 -0.287
H 0.489 -0.899 -3.671
S 0.911 -1.149 5.933
H -2.085 -0.157 1.274
H -1.068 -1.439 -3.052
S -2.015 -1.270 6.059
H -0.466 2.751 -2.578
C -0.103 2.025 -4.630
H -2.202 0.205 -4.605
H -0.422 2.985 -5.012
H -1.587 0.690 -2.117
C 2.126 -0.515 3.104
C 0.584 0.009 0.836
H 0.388 0.521 -5.890
H 2.423 0.353 -0.163
C 1.177 2.011 -3.839
H -0.454 -3.055 6.485
C -0.571 0.572 -2.504
C 2.729 -0.177 1.917
C -1.494 -0.368 2.151
H -1.271 -0.993 -5.487
H -0.447 -1.826 7.780
C -1.188 -0.153 -4.799
H 2.726 -0.732 3.977

Rotational constants (GHz): 0.747, 0.091, 0.084

c1cc(/N=N/[C@@H]2CCN[C@H]3C[C@H]32)c2ccc3c(c2c1)SCS3, C17H17N3S2:

39
C17H17N3S2
C -3.237 1.151 1.403
H -7.852 -1.384 -0.170
H 2.789 -1.811 0.898
C 4.581 1.526 -0.129
C -3.240 0.099 0.457
C -3.187 -1.973 -1.459
C 4.718 1.008 -1.538
N 0.381 -0.073 -0.391
H 4.931 1.707 -2.333
H 3.344 0.348 2.059
S -5.994 -0.241 0.809
H 5.175 0.034 -1.649
C -4.402 -1.582 -0.859
N 5.074 0.740 0.974
N 1.423 0.221 0.223
C 3.363 1.071 -0.893
H -2.075 2.582 2.469
H 5.919 0.257 0.704
H -4.175 1.471 1.837
S -5.930 -2.382 -1.190
H -1.084 -1.643 -1.558
H -3.187 -2.759 -2.201
C 2.633 -0.194 -0.502
C -2.018 -1.354 -1.102
H 4.213 -1.607 -0.116
H 2.711 1.856 -1.252
C 3.450 -1.067 0.450
C -2.015 -0.310 -0.141
H 4.685 2.595 -0.001
C 4.113 -0.208 1.521
C -4.430 -0.572 0.076
H 4.633 -0.832 2.247
H -7.083 -0.273 -1.338
C -6.908 -1.003 -0.551
C -0.821 0.350 0.259
C -0.845 1.371 1.181
C -2.064 1.772 1.754
H 2.329 -0.752 -1.391
H 0.081 1.860 1.444

Rotational constants (GHz): 0.754, 0.092, 0.086

C[S@@](=O)[C@@H](O)[C@@H](O)CCN, C5H13NO3S:

23
C5H13NO3S
H -0.282 -1.939 -2.186
H 0.096 -2.188 0.229
H -0.165 0.059 -3.376
O -1.714 -1.302 -0.259
O -1.573 -1.010 2.501
H -0.164 0.991 4.190
H 1.282 -1.338 -1.652
H 0.640 2.123 -2.186
C 0.208 -1.141 -1.628
C 0.129 -0.088 0.694
S -0.144 -0.576 2.429
C -0.066 1.077 3.111
H 0.896 1.509 2.845
C -0.302 -1.258 -0.197
H 1.536 0.746 -0.248
N 0.956 1.190 -1.956
H -2.030 -1.318 0.658
O 1.480 0.259 0.601
H 1.778 1.023 -2.524
H -0.893 1.653 2.699
H -0.541 0.759 0.498
C -0.084 0.197 -2.297
H -1.044 0.572 -1.947

Rotational constants (GHz): 1.869, 0.769, 0.617

C[S@@](=O)[C@@H](O)[C@H](O)CCN, C5H13NO3S:

23
C5H13NO3S
C 1.101 -1.225 2.716
H -1.939 0.552 -2.117
C 0.470 -0.452 -1.217
H 1.806 -1.980 2.374
H 0.787 -1.996 0.211
H -3.053 1.336 -0.180
S 0.983 0.037 1.454
H -1.615 2.267 -1.902
H 1.461 -0.753 3.626
O 1.833 -0.612 -1.558
C 0.234 -1.057 0.174
H -0.099 -1.080 -1.909
H 0.467 1.286 -2.394
H 0.528 1.650 -0.688
O 2.378 0.350 1.006
H 2.349 -0.223 -0.833
C -1.450 1.279 -1.467
N -2.058 1.159 -0.134
C 0.045 1.004 -1.429
H 0.108 -1.645 2.866
H -1.665 1.855 0.488
O -1.087 -1.297 0.528
H -1.585 -0.456 0.383

Rotational constants (GHz): 1.510, 0.909, 0.747

C[S@@](=O)[C@H](O)[C@@H](O)CCN, C5H13NO3S:

23
C5H13NO3S
H -2.844 0.478 -1.281
H -1.493 1.293 -0.796
N -1.978 0.400 -0.766
C 0.147 -0.957 1.074
C 0.921 -0.720 -0.225
H -0.304 -1.951 0.966
H -1.241 -0.201 2.480
C -2.223 -0.008 0.617
H -2.969 0.621 1.110
H 1.812 -1.351 -0.174
C -0.950 0.038 1.452
O 0.220 -1.023 -1.374
H -0.649 -0.543 -1.328
O 1.155 -0.981 2.078
H 2.942 1.723 -2.054
H -2.614 -1.027 0.607
O 0.491 1.920 -0.634
H -0.547 1.052 1.461
H 3.361 0.055 -1.580
C 2.546 0.751 -1.773
H 0.732 -0.939 2.937
S 1.614 1.002 -0.265
H 1.869 0.368 -2.532

Rotational constants (GHz): 1.460, 0.971, 0.788